Electron affinities of radicals (computed, gas phase, 298.15 K, from a machine-learned potential, ±0.7 kcal/mol)

radical: anion; electron affinity (kcal/mol)
- O=C(Oc1nccnc1B(O)O)[C]1SCCC1CCO: O=C(Oc1nccnc1B(O)O)[C-]1SCCC1CCO; 50.8
- [O]CCC1CCSC1C(=O)Oc1nccnc1B(O)O: O=C(Oc1nccnc1B(O)O)C1SCCC1CC[O-]; 54.4